## Conformers (calculated, gas phase, atoms numbered as in the SMILES, hydrogens last, machine-learned potential, ±0.1 kcal/mol)

### COC/C=C\C=C\C(C)(C)C

conformer  shape                                                                    relative energy (kcal/mol)
1          C1-O2-C3-C4 -71°; O2-C3-C4-C5 119°; C4-C5-C6-C7 180°; C6-C7-C8-C9 -123°  0.00
2          C1-O2-C3-C4 177°; O2-C3-C4-C5 132°; C4-C5-C6-C7 -180°; C6-C7-C8-C9 122°  0.42
3          C1-O2-C3-C4 66°; O2-C3-C4-C5 35°; C4-C5-C6-C7 -179°; C6-C7-C8-C9 -122°   0.81
4          C1-O2-C3-C4 65°; O2-C3-C4-C5 58°; C4-C5-C6-C7 179°; C6-C7-C8-C9 0°       0.85
5          C1-O2-C3-C4 180°; O2-C3-C4-C5 1°; C4-C5-C6-C7 180°; C6-C7-C8-C9 0°       1.32

### COC/C=C/C=C/CC#N

conformer  shape                                                                    relative energy (kcal/mol)
1          C1-O2-C3-C4 -179°; O2-C3-C4-C5 0°; C4-C5-C6-C7 -180°; C6-C7-C8-C9 0°     0.00
2          C1-O2-C3-C4 70°; O2-C3-C4-C5 -123°; C4-C5-C6-C7 -180°; C6-C7-C8-C9 0°    0.37
3          C1-O2-C3-C4 178°; O2-C3-C4-C5 124°; C4-C5-C6-C7 179°; C6-C7-C8-C9 -1°    0.63
4          C1-O2-C3-C4 -179°; O2-C3-C4-C5 1°; C4-C5-C6-C7 -179°; C6-C7-C8-C9 -121°  0.81
5          C1-O2-C3-C4 178°; O2-C3-C4-C5 126°; C4-C5-C6-C7 -180°; C6-C7-C8-C9 124°  1.33

### COC/C=C/C=C\CC#N

conformer  shape                                                                     relative energy (kcal/mol)
1          C1-O2-C3-C4 -179°; O2-C3-C4-C5 1°; C4-C5-C6-C7 179°; C6-C7-C8-C9 125°     0.00
2          C1-O2-C3-C4 -70°; O2-C3-C4-C5 122°; C4-C5-C6-C7 -180°; C6-C7-C8-C9 -119°  0.65
3          C1-O2-C3-C4 -82°; O2-C3-C4-C5 -9°; C4-C5-C6-C7 -180°; C6-C7-C8-C9 120°    0.73
4          C1-O2-C3-C4 177°; O2-C3-C4-C5 125°; C4-C5-C6-C7 180°; C6-C7-C8-C9 119°    0.82
5          C1-O2-C3-C4 -177°; O2-C3-C4-C5 -126°; C4-C5-C6-C7 180°; C6-C7-C8-C9 119°  0.95

### COC/C=C/C=C\CCO

conformer  shape                                                                                      relative energy (kcal/mol)
1          C1-O2-C3-C4 -80°; O2-C3-C4-C5 -8°; C4-C5-C6-C7 -176°; C6-C7-C8-C9 94°; C7-C8-C9-O10 -63°   0.00
2          C1-O2-C3-C4 177°; O2-C3-C4-C5 125°; C4-C5-C6-C7 179°; C6-C7-C8-C9 99°; C7-C8-C9-O10 -64°   0.10
3          C1-O2-C3-C4 177°; O2-C3-C4-C5 129°; C4-C5-C6-C7 -179°; C6-C7-C8-C9 -96°; C7-C8-C9-O10 65°  0.12
4          C1-O2-C3-C4 -69°; O2-C3-C4-C5 122°; C4-C5-C6-C7 179°; C6-C7-C8-C9 93°; C7-C8-C9-O10 60°    1.42
5          C1-O2-C3-C4 70°; O2-C3-C4-C5 -123°; C4-C5-C6-C7 180°; C6-C7-C8-C9 108°; C7-C8-C9-O10 176°  1.44

### COC/C=C\C=C/CCO

conformer  shape                                                                                      relative energy (kcal/mol)
1          C1-O2-C3-C4 -71°; O2-C3-C4-C5 123°; C4-C5-C6-C7 177°; C6-C7-C8-C9 98°; C7-C8-C9-O10 -64°   0.00
2          C1-O2-C3-C4 -72°; O2-C3-C4-C5 121°; C4-C5-C6-C7 -179°; C6-C7-C8-C9 -97°; C7-C8-C9-O10 64°  0.03
3          C1-O2-C3-C4 178°; O2-C3-C4-C5 131°; C4-C5-C6-C7 177°; C6-C7-C8-C9 98°; C7-C8-C9-O10 -65°   0.28
4          C1-O2-C3-C4 -66°; O2-C3-C4-C5 -59°; C4-C5-C6-C7 -180°; C6-C7-C8-C9 -98°; C7-C8-C9-O10 65°  0.66
5          C1-O2-C3-C4 177°; O2-C3-C4-C5 137°; C4-C5-C6-C7 178°; C6-C7-C8-C9 -84°; C7-C8-C9-O10 -60°  1.65

### COC/C=C\C=C\CCO

conformer  shape                                                                                        relative energy (kcal/mol)
1          C1-O2-C3-C4 71°; O2-C3-C4-C5 -122°; C4-C5-C6-C7 -179°; C6-C7-C8-C9 107°; C7-C8-C9-O10 -63°   0.00
2          C1-O2-C3-C4 180°; O2-C3-C4-C5 -6°; C4-C5-C6-C7 -180°; C6-C7-C8-C9 106°; C7-C8-C9-O10 -64°    0.98
3          C1-O2-C3-C4 72°; O2-C3-C4-C5 -121°; C4-C5-C6-C7 -180°; C6-C7-C8-C9 -120°; C7-C8-C9-O10 -63°  1.22
4          C1-O2-C3-C4 71°; O2-C3-C4-C5 -120°; C4-C5-C6-C7 -179°; C6-C7-C8-C9 122°; C7-C8-C9-O10 63°    1.22
5          C1-O2-C3-C4 -178°; O2-C3-C4-C5 -132°; C4-C5-C6-C7 -180°; C6-C7-C8-C9 120°; C7-C8-C9-O10 64°  1.62